Reaction enthalpies from bond strengths, calculated (gas phase, 298.15 K, bond dissociation enthalpies in kJ/mol, machine-learned potential, ±2 kJ/mol)

C=Cc1nc2ccc(OC)cc2[nH]1 + Cl → C=CCl + COc1ccc2nc[nH]c2c1: ΔH 61 kJ/mol
  broken: C-C in C=Cc1nc2ccc(OC)cc2[nH]1 511, Cl-H in Cl 431
  formed: C-Cl in C=CCl 396, C-H in COc1ccc2nc[nH]c2c1 485